Effects of one substituent (calculated, gas phase, 298.15 K, ±0.02 eV)

Bond dissociation enthalpy

substituent,molecule,product,bond dissociation enthalpy (eV)
isopropyl,CC(C)CCCCO,[CH2]C(C)C + [CH2]CCO,3.846
dimethoxyphosphoryloxy,COP(=O)(OC)OCCCCO,[CH2]OP(=O)(OC)OC + [CH2]CCO,4.049
formyl,O=CCCCCO,[CH2]C=O + [CH2]CCO,3.592
sulfooxy,O=S(=O)(O)OCCCCO,[CH2]OS(=O)(=O)O + [CH2]CCO,4.211
aminomethyl,NCCCCCO,[CH2]CN + [CH2]CCO,3.931
hydroxymethyl,OCCCCCO,[CH2]CO + [CH2]CCO,3.897
amino,NCCCCO,[CH2]N + [CH2]CCO,3.691
dimethylphosphino,CP(C)CCCCO,[CH2]P(C)C + [CH2]CCO,3.625

substituent,molecule,product,bond dissociation enthalpy (eV)
4-pyridyl,OCCCc1ccncc1,OCC[CH]c1ccncc1 + [H],3.874
methoxycarbonyl,COC(=O)CCCO,COC(=O)[CH]CCO + [H],4.079
isopropyl,CC(C)CCCO,CC(C)[CH]CCO + [H],4.280
phenoxy,OCCCOc1ccccc1,OCC[CH]Oc1ccccc1 + [H],4.184
trimethylsilyl,C[Si](C)(C)CCCO,C[Si](C)(C)[CH]CCO + [H],4.215
methyl,CCCCO,C[CH]CCO + [H],4.268
ethynyl,C#CCCCO,C#C[CH]CCO + [H],3.832
cyclopropyl,OCCCC1CC1,OCC[CH]C1CC1 + [H],4.215

Deprotonation enthalpy

substituent,molecule,product,deprotonation enthalpy (eV)
H,CC(C)c1ccc[nH]1,CC(C)c1ccc[n-]1,15.477
trifluoromethyl,CC(C)c1ccc(C(F)(F)F)[nH]1,CC(C)c1ccc(C(F)(F)F)[n-]1,14.858
tert-butyl,CC(C)c1ccc(C(C)(C)C)[nH]1,CC(C)c1ccc(C(C)(C)C)[n-]1,15.345
cyano,CC(C)c1ccc(C#N)[nH]1,CC(C)c1ccc(C#N)[n-]1,14.656
ethynyl,C#Cc1ccc(C(C)C)[nH]1,C#Cc1ccc(C(C)C)[n-]1,15.121
formyl,CC(C)c1ccc(C=O)[nH]1,CC(C)c1ccc(C=O)[n-]1,14.919
acetoxy,CC(=O)Oc1ccc(C(C)C)[nH]1,CC(=O)Oc1ccc(C(C)C)[n-]1,14.927
phenyl,CC(C)c1ccc(-c2ccccc2)[nH]1,CC(C)c1ccc(-c2ccccc2)[n-]1,15.058